## Calculated reaction energies (gas phase, 298.15 K, ±0.04 eV)

| reaction | type | heat of reaction (eV) |
| --- | --- | --- |
| CC(C)c1nc2c([N+](=O)[O-])cc(C3CC3)cc2[nH]1 + O -> CC(C)c1nc2ccc(C3CC3)cc2[nH]1 + O[N+](=O)[O-] | reverse of the nitration of the aromatic ring with nitric acid | 1.177 |
| CC(C)c1ccc2nc(C(C)C)[nH]c2c1 -> CC(C)c1nc2ccc(C3CC3)cc2[nH]1 + [H][H] | reverse of the opening of the three-membered ring with hydrogen | 1.593 |
| CCCc1ccc2nc(C(C)C)[nH]c2c1 -> CC(C)c1nc2ccc(C3CC3)cc2[nH]1 + [H][H] | reverse of the opening of the three-membered ring with hydrogen | 1.555 |
| CC(C)c1nc2ccc(C3CC3)c([N+](=O)[O-])c2[nH]1 + O -> CC(C)c1nc2ccc(C3CC3)cc2[nH]1 + O[N+](=O)[O-] | reverse of the nitration of the aromatic ring with nitric acid | 1.337 |
| CC(C)c1nc2ccc(C3(Cl)CC3)cc2[nH]1 + Cl -> CC(C)c1nc2ccc(C3CC3)cc2[nH]1 + ClCl | reverse of the chlorination of a saturated carbon | 1.260 |
| CC(C)c1nc2c(Cl)cc(C3CC3)cc2[nH]1 + Cl -> CC(C)c1nc2ccc(C3CC3)cc2[nH]1 + ClCl | reverse of the chlorination of the aromatic ring | 1.250 |
| CC(C)(Cl)c1nc2ccc(C3CC3)cc2[nH]1 + Cl -> CC(C)c1nc2ccc(C3CC3)cc2[nH]1 + ClCl | reverse of the chlorination of a saturated carbon | 1.409 |
| CC(C)c1nc2cc(Cl)c(C3CC3)cc2[nH]1 + Cl -> CC(C)c1nc2ccc(C3CC3)cc2[nH]1 + ClCl | reverse of the chlorination of the aromatic ring | 1.254 |